Calculated conformers of C1CC[C@H]2SC[C@@H]3NCCC[C@@H]3[C@H]2C1 (isolated molecules, atoms numbered as in the SMILES, hydrogens last, ±0.1 kcal/mol):

conformer: shape | relative energy (kcal/mol)
- 1: S5 on C4 axial; C12 on C13 equatorial; C3 on C4 equatorial; N8 on C7 equatorial; C11 on C12 axial; C14 on C13 axial; C6 on C7 axial; C13 on C12 equatorial | 0.00
- 2: differs in other angles | 4.87
- 3: differs in other angles | 5.48
- 4: differs in other angles | 6.32